## Conformers, computed (isolated molecules, atoms numbered as in the SMILES, hydrogens last, ±0.1 kcal/mol)

### CN(C)c1cccc(S(=O)(=O)NCCN)c1

conformer: shape, relative energy (kcal/mol)
- 1: C1-N2-C4-C5 162°; C7-C8-S9-O10 -34°; C8-S9-N12-C13 62°; S9-N12-C13-C14 -176°; N12-C13-C14-N15 58°, 0.00
- 2: C1-N2-C4-C5 -165°; C7-C8-S9-O10 152°; C8-S9-N12-C13 62°; S9-N12-C13-C14 -178°; N12-C13-C14-N15 59°, 0.03
- 3: C1-N2-C4-C5 17°; C7-C8-S9-O10 37°; C8-S9-N12-C13 -61°; S9-N12-C13-C14 98°; N12-C13-C14-N15 54°, 0.28
- 4: C1-N2-C4-C5 -17°; C7-C8-S9-O10 30°; C8-S9-N12-C13 -62°; S9-N12-C13-C14 -152°; N12-C13-C14-N15 62°, 1.57
- 5: C1-N2-C4-C5 -17°; C7-C8-S9-O10 164°; C8-S9-N12-C13 -59°; S9-N12-C13-C14 -160°; N12-C13-C14-N15 67°, 1.97

### CN(C)c1cccc(S(=O)(=O)NCS(C)(=O)=O)c1

- 1: C1-N2-C4-C5 -16°; C7-C8-S9-O10 24°; C8-S9-N12-C13 66°; S9-N12-C13-S14 159°; N12-C13-S14-C15 -65°, 0.00
- 2: C1-N2-C4-C5 15°; C7-C8-S9-O10 23°; C8-S9-N12-C13 66°; S9-N12-C13-S14 162°; N12-C13-S14-C15 -66°, 0.00
- 3: C1-N2-C4-C5 17°; C7-C8-S9-O10 -29°; C8-S9-N12-C13 64°; S9-N12-C13-S14 156°; N12-C13-S14-C15 -65°, 0.04
- 4: C1-N2-C4-C5 -164°; C7-C8-S9-O10 167°; C8-S9-N12-C13 -72°; S9-N12-C13-S14 121°; N12-C13-S14-C15 -78°, 0.29
- 5: C1-N2-C4-C5 -167°; C7-C8-S9-O10 -158°; C8-S9-N12-C13 -96°; S9-N12-C13-S14 -106°; N12-C13-S14-C15 68°, 0.47

### CNS(=O)(=O)c1cccc(-c2ccccc2)c1

- 1: C1-N2-S3-O4 -53°; N2-S3-C6-C7 83°; C9-C10-C11-C12 141°, 0.00
- 2: C1-N2-S3-O4 -51°; N2-S3-C6-C7 -94°; C9-C10-C11-C12 -142°, 0.01
- 3: C1-N2-S3-O4 177°; N2-S3-C6-C7 86°; C9-C10-C11-C12 38°, 0.18
- 4: C1-N2-S3-O4 -32°; N2-S3-C6-C7 -108°; C9-C10-C11-C12 -143°, 0.95
- 5: C1-N2-S3-O4 -32°; N2-S3-C6-C7 65°; C9-C10-C11-C12 37°, 1.12

### CNS(=O)(=O)c1cccc(C2CC2)c1

- 1: C1-N2-S3-O4 176°; N2-S3-C6-C7 83°; C9-C10-C11-C12 -146°, 0.00
- 2: C1-N2-S3-O4 176°; N2-S3-C6-C7 -95°; C9-C10-C11-C12 34°, 0.29
- 3: C1-N2-S3-O4 -163°; N2-S3-C6-C7 -107°; C9-C10-C11-C12 36°, 1.19
- 4: C1-N2-S3-O4 30°; N2-S3-C6-C7 -74°; C9-C10-C11-C12 36°, 1.23
- 5: C1-N2-S3-O4 176°; N2-S3-C6-C7 -96°; C9-C10-C11-C12 124°, 1.40

### CNS(=O)(=O)c1cccc(CN)c1

- 1: C1-N2-S3-O4 51°; N2-S3-C6-C7 -88°; C9-C10-C11-N12 -41°; C10-C11-N12-H23 175°, 0.00
- 2: C1-N2-S3-O4 -52°; N2-S3-C6-C7 -97°; C9-C10-C11-N12 -161°; C10-C11-N12-H23 68°, 0.20
- 3: C1-N2-S3-O4 178°; N2-S3-C6-C7 93°; C9-C10-C11-N12 -126°; C10-C11-N12-H23 68°, 0.21
- 4: C1-N2-S3-O4 164°; N2-S3-C6-C7 108°; C9-C10-C11-N12 43°; C10-C11-N12-H23 -175°, 0.86
- 5: C1-N2-S3-O4 162°; N2-S3-C6-C7 -75°; C9-C10-C11-N12 -92°; C10-C11-N12-H23 -59°, 1.25

### CNS(=O)(=O)c1cccc(CO)c1

- 1: C1-N2-S3-O4 176°; N2-S3-C6-C7 -94°; C9-C10-C11-O12 120°; C10-C11-O12-H23 -60°, 0.00
- 2: C1-N2-S3-O4 51°; N2-S3-C6-C7 -86°; C9-C10-C11-O12 12°; C10-C11-O12-H23 -174°, 0.04
- 3: C1-N2-S3-O4 -52°; N2-S3-C6-C7 -92°; C9-C10-C11-O12 12°; C10-C11-O12-H23 -176°, 0.12
- 4: C1-N2-S3-O4 -53°; N2-S3-C6-C7 -100°; C9-C10-C11-O12 158°; C10-C11-O12-H23 169°, 0.16
- 5: C1-N2-S3-O4 30°; N2-S3-C6-C7 -82°; C9-C10-C11-O12 157°; C10-C11-O12-H23 169°, 1.24